Conformers, calculated (isolated molecules, atoms numbered as in the SMILES, hydrogens last, ±0.1 kcal/mol)

CO[C@H]1CCCCN1C=O

conformer	shape	relative energy (kcal/mol)
1	C1-O2-C3-C4 173°; C7-N8-C9-O10 176°	0.00
2	C1-O2-C3-C4 75°; C7-N8-C9-O10 -7°	2.54
3	C1-O2-C3-C4 86°; C7-N8-C9-O10 171°	2.81
4	C1-O2-C3-C4 170°; C7-N8-C9-O10 -173°	3.90
5	C1-O2-C3-C4 173°; C7-N8-C9-O10 -174°	4.60

O=C(O[C@H]1CNC[C@H]2CCSCC[C@H]21)c1nccs1

conformer	shape	relative energy (kcal/mol)
1	O1-C2-O3-C4 -2°; C2-O3-C4-C5 158°; O1-C2-C15-N16 175°; O3 on C4 equatorial; C9 on C8 equatorial; C13 on C14 axial	0.00
2	O1-C2-O3-C4 0°; C2-O3-C4-C5 80°; O1-C2-C15-N16 180°; O3 on C4 equatorial; C9 on C8 equatorial; C13 on C14 axial	0.37
3	O1-C2-O3-C4 -2°; C2-O3-C4-C5 79°; O1-C2-C15-N16 176°; O3 on C4 axial; C9 on C8 axial; C13 on C14 equatorial	1.08
4	O1-C2-O3-C4 -2°; C2-O3-C4-C5 159°; O1-C2-C15-N16 178°; O3 on C4 equatorial; C9 on C8 equatorial; C13 on C14 axial	2.03
5	O1-C2-O3-C4 0°; C2-O3-C4-C5 80°; O1-C2-C15-N16 177°; O3 on C4 equatorial; C9 on C8 equatorial; C13 on C14 axial	2.27

O=C(O[C@H]1CNC[C@H]2CCSCC[C@@H]21)c1nccs1

conformer	shape	relative energy (kcal/mol)
1	O1-C2-O3-C4 1°; C2-O3-C4-C5 86°; O1-C2-C15-N16 -1°; O3 on C4 equatorial; C9 on C8 equatorial; C13 on C14 equatorial	0.00
2	O1-C2-O3-C4 0°; C2-O3-C4-C5 86°; O1-C2-C15-N16 -1°; O3 on C4 equatorial; C9 on C8 equatorial; C13 on C14 equatorial	0.89
3	O1-C2-O3-C4 1°; C2-O3-C4-C5 -67°; O1-C2-C15-N16 -176°; O3 on C4 equatorial; C9 on C8 equatorial; C13 on C14 equatorial	1.65
4	O1-C2-O3-C4 -2°; C2-O3-C4-C5 81°; O1-C2-C15-N16 177°	2.39

C=C/C=C(/C#N)C(=O)c1cccs1

conformer	shape	relative energy (kcal/mol)
1	C1-C2-C3-C4 -179°; C3-C4-C7-O8 -34°; C4-C7-C9-C10 -7°	0.00
2	C1-C2-C3-C4 -180°; C3-C4-C7-O8 0°; C4-C7-C9-C10 0°	0.75
3	C1-C2-C3-C4 -179°; C3-C4-C7-O8 -37°; C4-C7-C9-C10 174°	1.66
4	C1-C2-C3-C4 38°; C3-C4-C7-O8 -107°; C4-C7-C9-C10 5°	4.94

C[Si](C)(C)[C@]1(S[C@H]2CCCNC2)CCCNCC1

conformer	shape	relative energy (kcal/mol)
1	C1-Si2-C5-S6 -75°; Si2-C5-S6-C7 70°; C5-S6-C7-C8 110°; S6 on C7 axial	0.00
2	C1-Si2-C5-S6 49°; Si2-C5-S6-C7 155°; C5-S6-C7-C8 84°; S6 on C7 axial	1.17
3	C1-Si2-C5-S6 -173°; Si2-C5-S6-C7 -75°; C5-S6-C7-C8 136°; S6 on C7 equatorial	1.32
4	C1-Si2-C5-S6 -37°; Si2-C5-S6-C7 -173°; C5-S6-C7-C8 106°; S6 on C7 equatorial	1.35
5	C1-Si2-C5-S6 166°; Si2-C5-S6-C7 66°; C5-S6-C7-C8 127°; S6 on C7 equatorial	1.52

C[Si](C)(C)[C@]1(S[C@@H]2CCCNC2)CCCNCC1

conformer	shape	relative energy (kcal/mol)
1	C1-Si2-C5-S6 63°; Si2-C5-S6-C7 82°; C5-S6-C7-C8 -138°; S6 on C7 equatorial	0.00
2	C1-Si2-C5-S6 -169°; Si2-C5-S6-C7 -73°; C5-S6-C7-C8 -106°; S6 on C7 equatorial	0.03
3	C1-Si2-C5-S6 72°; Si2-C5-S6-C7 -175°; C5-S6-C7-C8 -146°; S6 on C7 equatorial	0.64
4	C1-Si2-C5-S6 -168°; Si2-C5-S6-C7 -155°; C5-S6-C7-C8 -83°; S6 on C7 equatorial	1.50